# Electron affinities of radicals, calculated (gas phase, 298.15 K, machine-learned potential, ±0.6 kcal/mol)

radical	anion	electron affinity (kcal/mol)
N#Cc1ccc2c(C([NH])=O)c[nH]c2c1	N#Cc1ccc2c(C([NH-])=O)c[nH]c2c1	75.3
N#Cc1ccc2c(c1)[N]C=C2C(N)=O	N#Cc1ccc2c(C(N)=O)c[n-]c2c1	82.3
C=CC=C[N]C(C=C)C(F)F	C=CC=C[N-]C(C=C)C(F)F	43.5